**Reaction energies (computed, gas phase, 298.15 K, ±0.03 eV)**

reaction	type	ΔH (eV)	ΔG (eV)
NC(=O)c1nc([N+](=O)[O-])cs1 + C (methane) ⇌ Cc1nc([N+](=O)[O-])cs1 + NC=O (formamide)	exchange of groups with methane	0.365	0.230
NC(=O)c1nccs1 + O[N+](=O)[O-] (nitric acid) ⇌ NC(=O)c1nc([N+](=O)[O-])cs1 + O (water)	nitration of the aromatic ring with nitric acid	-1.115	-1.058